Conformers of CCCO[SiH2]c1ccc(C(F)(F)F)cc1, calculated (isolated molecules, atoms numbered as in the SMILES, hydrogens last, from a machine-learned potential, ±0.4 kJ/mol):

conformer: shape | energy above the lowest (kJ/mol)
- 1: C1-C2-C3-O4 63°; C2-C3-O4-Si5 -160°; C3-O4-Si5-C6 59°; O4-Si5-C6-C7 -134°; C8-C9-C10-F11 92° | 0.0
- 2: C1-C2-C3-O4 -62°; C2-C3-O4-Si5 176°; C3-O4-Si5-C6 60°; O4-Si5-C6-C7 62°; C8-C9-C10-F11 -148° | 1.4
- 3: C1-C2-C3-O4 -178°; C2-C3-O4-Si5 -172°; C3-O4-Si5-C6 62°; O4-Si5-C6-C7 -130°; C8-C9-C10-F11 -29° | 2.1
- 4: C1-C2-C3-O4 -59°; C2-C3-O4-Si5 -102°; C3-O4-Si5-C6 64°; O4-Si5-C6-C7 -118°; C8-C9-C10-F11 29° | 2.1
- 5: C1-C2-C3-O4 -65°; C2-C3-O4-Si5 138°; C3-O4-Si5-C6 58°; O4-Si5-C6-C7 -121°; C8-C9-C10-F11 149° | 2.5